Vibrations, computed (gas phase, harmonic):

C=C[C@H](C[C@@H](C=C)c1ccccc1)SC, C14H18S

Frequencies (harmonic, cm-1): 31, 45, 47, 74, 82, 91, 121, 142, 174, 197, 212, 234, 272, 310, 331, 353, 412, 422, 467, 511, 555, 577, 627, 651, 679, 713, 734, 753, 776, 804, 862, 928, 933, 934, 940, 960, 980, 982, 990, 999, 1002, 1006, 1017, 1019, 1029, 1051, 1094, 1104, 1144, 1153, 1172, 1196, 1199, 1225, 1264, 1284, 1295, 1319, 1330, 1339, 1351, 1356, 1377, 1389, 1456, 1460, 1473, 1487, 1489, 1493, 1531, 1632, 1651, 1684, 1687, 3024, 3037, 3038, 3048, 3075, 3126, 3139, 3144, 3146, 3153, 3157, 3171, 3174, 3185, 3193, 3205, 3234, 3240
Zero-point energy: 737 kJ/mol
Entropy at 298.15 K (vibrations below 60 cm^-1 counted as 60): 536.4 J/(mol K)
Rotational constants (GHz): 0.617, 0.410, 0.330

C=C[C@@H](C[C@@H](C=C)SC)c1ccccc1, C14H18S

Frequencies (harmonic, cm-1): 29, 36, 44, 72, 78, 93, 119, 135, 164, 207, 214, 229, 279, 298, 320, 351, 411, 441, 445, 500, 543, 608, 627, 656, 675, 712, 743, 759, 790, 823, 860, 885, 926, 935, 944, 959, 978, 982, 983, 988, 1005, 1018, 1018, 1023, 1046, 1052, 1091, 1102, 1117, 1139, 1172, 1198, 1201, 1230, 1252, 1283, 1311, 1318, 1328, 1341, 1352, 1356, 1373, 1398, 1452, 1459, 1473, 1488, 1492, 1493, 1533, 1632, 1653, 1683, 1688, 3014, 3030, 3040, 3052, 3084, 3129, 3134, 3136, 3144, 3146, 3152, 3171, 3176, 3186, 3194, 3206, 3233, 3240
Zero-point energy: 736 kJ/mol
Entropy at 298.15 K (vibrations below 60 cm^-1 counted as 60): 538.3 J/(mol K)
Rotational constants (GHz): 0.722, 0.353, 0.307

C=C[C@@H](C[C@@H](C=C)C(=C)C)c1ccco1, C14H18O

Frequencies (harmonic, cm-1): 20, 40, 52, 68, 70, 78, 99, 159, 185, 197, 240, 255, 300, 326, 327, 380, 416, 424, 475, 532, 559, 609, 626, 665, 694, 722, 743, 791, 810, 832, 875, 884, 899, 917, 933, 942, 943, 956, 976, 1001, 1019, 1020, 1025, 1030, 1063, 1078, 1100, 1115, 1134, 1158, 1181, 1220, 1241, 1256, 1264, 1274, 1316, 1318, 1323, 1338, 1373, 1395, 1410, 1419, 1449, 1456, 1465, 1487, 1497, 1507, 1550, 1634, 1684, 1695, 1701, 3025, 3029, 3036, 3050, 3088, 3092, 3126, 3135, 3136, 3145, 3145, 3145, 3231, 3233, 3235, 3258, 3269, 3291
Zero-point energy: 741 kJ/mol
Entropy at 298.15 K (vibrations below 60 cm^-1 counted as 60): 533.9 J/(mol K)
Rotational constants (GHz): 0.980, 0.334, 0.317

C=C[C@H](C[C@@H](C=C)c1cccs1)C(=O)OC, C13H16O2S

Frequencies (harmonic, cm-1): 24, 28, 49, 59, 66, 73, 92, 134, 151, 163, 184, 199, 238, 264, 305, 328, 352, 391, 430, 492, 521, 539, 574, 606, 634, 667, 697, 710, 728, 769, 792, 845, 852, 869, 917, 935, 939, 945, 954, 987, 993, 1022, 1026, 1059, 1071, 1089, 1098, 1138, 1159, 1186, 1198, 1212, 1219, 1246, 1274, 1305, 1310, 1320, 1326, 1334, 1360, 1387, 1399, 1456, 1462, 1477, 1479, 1492, 1496, 1508, 1576, 1689, 1691, 1790, 3009, 3044, 3065, 3088, 3102, 3145, 3147, 3149, 3160, 3163, 3180, 3210, 3223, 3239, 3244, 3253
Zero-point energy: 686 kJ/mol
Entropy at 298.15 K (vibrations below 60 cm^-1 counted as 60): 560.1 J/(mol K)
Rotational constants (GHz): 0.628, 0.324, 0.301